# Computed bond strengths (isolated molecules, 298.15 K, machine-learned potential, ±0.6 kcal/mol)

## C=Cc1cccc(S(=O)(=O)NC[N+](=O)[O-])c1

bond: radicals formed | bond dissociation enthalpy (kcal/mol)
- C-C: [CH]=C (vinyl radical) + O=[N+]([O-])CNS(=O)(=O)c1c[c]ccc1 | 117.1
- C-H: C=Cc1cc[c]c(S(=O)(=O)NC[N+](=O)[O-])c1 + [H] (hydrogen atom) | 115.2
- C-H: C=Cc1[c]c(S(=O)(=O)NC[N+](=O)[O-])ccc1 + [H] (hydrogen atom) | 114.0
- C-H: C=Cc1[c]ccc(S(=O)(=O)NC[N+](=O)[O-])c1 + [H] (hydrogen atom) | 113.5
- C-H: C=Cc1c[c]cc(S(=O)(=O)NC[N+](=O)[O-])c1 + [H] (hydrogen atom) | 113.4
- C-H: [CH]=Cc1cccc(S(=O)(=O)NC[N+](=O)[O-])c1 + [H] (hydrogen atom) | 111.4
- N-H: C=Cc1cccc(S(=O)(=O)[N]C[N+](=O)[O-])c1 + [H] (hydrogen atom) | 107.4
- C-H: C=[C]c1cccc(S(=O)(=O)NC[N+](=O)[O-])c1 + [H] (hydrogen atom) | 103.7
- C-N: C=Cc1cccc(S([NH])(=O)=O)c1 + [CH2][N+](=O)[O-] | 93.2
- C-H: C=Cc1cccc(S(=O)(=O)N[CH][N+](=O)[O-])c1 + [H] (hydrogen atom) | 90.6
- C-S: C=Cc1c[c]ccc1 + O=[N+]([O-])CN[S](=O)=O | 87.5
- N-S: C=Cc1cccc([S](=O)=O)c1 + [NH]C[N+](=O)[O-] | 73.9
- C-N: [CH2]NS(=O)(=O)c1cccc(C=C)c1 + O=[N+][O-] | 57.6

## CC(=O)CNS(=O)(=O)c1cccc(C#N)c1

- C-C: CC(=O)CNS(=O)(=O)c1c[c]ccc1 + [C]#N | 132.7
- C-H: CC(=O)CNS(=O)(=O)c1[c]c(C#N)ccc1 + [H] (hydrogen atom) | 115.5
- C-H: CC(=O)CNS(=O)(=O)c1[c]ccc(C#N)c1 + [H] (hydrogen atom) | 115.2
- C-H: CC(=O)CNS(=O)(=O)c1cc[c]c(C#N)c1 + [H] (hydrogen atom) | 114.9
- C-H: CC(=O)CNS(=O)(=O)c1c[c]cc(C#N)c1 + [H] (hydrogen atom) | 113.9
- N-H: CC(=O)C[N]S(=O)(=O)c1cccc(C#N)c1 + [H] (hydrogen atom) | 105.7
- C-H: [CH2]C(=O)CNS(=O)(=O)c1cccc(C#N)c1 + [H] (hydrogen atom) | 96.7
- C-C: [CH3] (methyl radical) + N#Cc1cccc(S(=O)(=O)NC[C]=O)c1 | 87.7
- C-N: [CH2]C(C)=O + N#Cc1cccc(S([NH])(=O)=O)c1 | 86.0
- C-S: CC(=O)CN[S](=O)=O + N#Cc1c[c]ccc1 | 85.0
- C-H: CC(=O)[CH]NS(=O)(=O)c1cccc(C#N)c1 + [H] (hydrogen atom) | 84.0
- C-C: C[C]=O (acetyl radical) + [CH2]NS(=O)(=O)c1cccc(C#N)c1 | 80.6
- N-S: CC(=O)C[NH] + N#Cc1cccc([S](=O)=O)c1 | 76.5